Calculated electron affinities of radicals (gas phase, 298.15 K, machine-learned potential, ±2 kJ/mol):

radical: anion; electron affinity (kJ/mol)
C=C([CH]C(C)=O)COC=CSC: C=C([CH-]C(C)=O)COC=CSC; 214
[CH2]C(=O)CC(=C)COC=CSC: C=C(COC=CSC)CC([CH2-])=O; 227
C=C([CH]C(=O)O)COC=C[N+](=O)[O-]: C=C([CH-]C(=O)O)COC=C[N+](=O)[O-]; 235
C=C(COC=C[N+](=O)[O-])CC([O])=O: C=C(COC=C[N+](=O)[O-])CC(=O)[O-]; 403